# Computed reaction energies (isolated molecules, 298.15 K, ±3 kJ/mol)

reaction,heat of reaction (kJ/mol),ΔG (kJ/mol)
Nc1cscc1N + nitric acid (O[N+](=O)[O-]) ⇌ Nc1csc([N+](=O)[O-])c1N + water (O),-137.4,-131.4
Nc1cscc1O + nitric acid (O[N+](=O)[O-]) ⇌ Nc1c(O)csc1[N+](=O)[O-] + water (O),-137.4,-129.0
Nc1cscc1S + nitric acid (O[N+](=O)[O-]) ⇌ Nc1c(S)csc1[N+](=O)[O-] + water (O),-136.2,-128.9
O=C(O)c1ccsc1 + chlorine (ClCl) ⇌ O=C(O)c1ccsc1Cl + hydrogen chloride (Cl),-93.7,-91.6
O=C(O)c1cscc1F ⇌ Fc1ccsc1 + carbon dioxide (O=C=O),-28.5,-72.8
O=C(O)c1cscc1O + methylamine (CN) ⇌ CNC(=O)c1cscc1O + water (O),-29.7,-29.1
O=C(O)c1cscc1S + chlorine (ClCl) ⇌ O=C(O)c1c(S)csc1Cl + hydrogen chloride (Cl),-88.7,-86.6
O=Cc1cscc1Br + nitric acid (O[N+](=O)[O-]) ⇌ O=Cc1c(Br)csc1[N+](=O)[O-] + water (O),-79.9,-74.6
O=Cc1cscc1CO + methanol (CO) ⇌ COC(O)c1cscc1CO,-33.0,20.9
O=Cc1cscc1Cl + chlorine (ClCl) ⇌ O=Cc1c(Cl)csc1Cl + hydrogen chloride (Cl),-94.5,-93.1
O=Cc1cscc1F + methylamine (CN) ⇌ CN=Cc1cscc1F + water (O),-25.5,-20.5
O=Cc1cscc1O + methylamine (CN) ⇌ CN=Cc1cscc1O + water (O),-29.9,-24.4